**Bond strengths, calculated (isolated molecules, 298.15 K, some bonds left out, ±3 kJ/mol)**

COC(=O)C1CCC(SC)C1

bond	radicals formed	bond dissociation enthalpy (kJ/mol)
C-S	COC(=O)C1C[CH]CC1 + C[S]	296.9
C-S	COC(=O)C1CCC([S])C1 + methyl radical ([CH3])	312.7
C-O	methyl radical ([CH3]) + CSC1CCC(C([O])=O)C1	363.1
C-H	COC(=O)[C]1CCC(SC)C1 + hydrogen atom ([H])	375.2
C-C	CO[C]=O + CSC1C[CH]CC1	382.1
C-H	COC(=O)C1CC[C](SC)C1 + hydrogen atom ([H])	382.9
C-H	[CH2]SC1CCC(C(=O)OC)C1 + hydrogen atom ([H])	393.5
C-H	COC(=O)C1[CH]C(SC)CC1 + hydrogen atom ([H])	404.3
C-H	COC(=O)C1[CH]CC(SC)C1 + hydrogen atom ([H])	406.7
C-H	COC(=O)C1C[CH]C(SC)C1 + hydrogen atom ([H])	406.8
C-H	[CH2]OC(=O)C1CCC(SC)C1 + hydrogen atom ([H])	418.3
C-O	methoxy radical (C[O]) + CSC1CCC([C]=O)C1	419.0

CN(c1ccc2n[nH]nc2c1)C1(C(Cl)OC(=O)O)CCNS1

bond	radicals formed	bond dissociation enthalpy (kJ/mol)
C-N	C[N]c1ccc2n[nH]nc2c1 + O=C(O)OC(Cl)[C]1CCNS1	245.7
C-N	methyl radical ([CH3]) + O=C(O)OC(Cl)C1([N]c2ccc3n[nH]nc3c2)CCNS1	289.3
C-C	CN([C]1CCNS1)c1ccc2n[nH]nc2c1 + O=C(O)O[CH]Cl	330.3
N-H	CN(c1ccc2n[nH]nc2c1)C1(C(Cl)OC(=O)O)CC[N]S1 + hydrogen atom ([H])	340.6
C-Cl	CN(c1ccc2n[nH]nc2c1)C1([CH]OC(=O)O)CCNS1 + chlorine atom ([Cl])	345.1
C-O	CN(c1ccc2n[nH]nc2c1)C1([CH]Cl)CCNS1 + [O]C(=O)O	361.5
C-N	C[N]C1(C(Cl)OC(=O)O)CCNS1 + [c]1ccc2n[nH]nc2c1	384.2
C-H	[CH2]N(c1ccc2n[nH]nc2c1)C1(C(Cl)OC(=O)O)CCNS1 + hydrogen atom ([H])	384.2
C-H	CN(c1ccc2n[nH]nc2c1)C1(C(Cl)OC(=O)O)C[CH]NS1 + hydrogen atom ([H])	398.4
C-H	CN(c1ccc2n[nH]nc2c1)C1(C(Cl)OC(=O)O)[CH]CNS1 + hydrogen atom ([H])	408.0
C-H	CN(c1ccc2n[nH]nc2c1)C1([C](Cl)OC(=O)O)CCNS1 + hydrogen atom ([H])	411.5
N-H	CN(c1ccc2c(c1)=N[N]N=2)C1(C(Cl)OC(=O)O)CCNS1 + hydrogen atom ([H])	417.8
O-H	CN(c1ccc2n[nH]nc2c1)C1(C(Cl)OC([O])=O)CCNS1 + hydrogen atom ([H])	466.0
C-H	CN(c1[c]cc2n[nH]nc2c1)C1(C(Cl)OC(=O)O)CCNS1 + hydrogen atom ([H])	470.5
C-O	CN(c1ccc2n[nH]nc2c1)C1(C(Cl)O[C]=O)CCNS1 + hydroxyl radical ([OH])	473.5
C-H	CN(c1[c]c2n[nH]nc2cc1)C1(C(Cl)OC(=O)O)CCNS1 + hydrogen atom ([H])	474.3
C-H	CN(c1c[c]c2n[nH]nc2c1)C1(C(Cl)OC(=O)O)CCNS1 + hydrogen atom ([H])	477.2

C#CCC=C=CCc1ccc(OC)cc1

bond	radicals formed	bond dissociation enthalpy (kJ/mol)
C-O	C#CCC=C=CCc1ccc([O])cc1 + methyl radical ([CH3])	267.1
C-C	[CH]=C=CCC#C + [CH2]c1ccc(OC)cc1	280.4
C-C	C#C[CH2] + [CH]=C=CCc1ccc(OC)cc1	281.9
C-H	C#CCC=C=C[CH]c1ccc(OC)cc1 + hydrogen atom ([H])	330.9
C-H	C#C[CH]C=C=CCc1ccc(OC)cc1 + hydrogen atom ([H])	331.4
C-H	C#CCC=C=[C]Cc1ccc(OC)cc1 + hydrogen atom ([H])	370.0
C-H	C#CC[C]=C=CCc1ccc(OC)cc1 + hydrogen atom ([H])	376.8
C-C	C#CCC=C=C[CH2] + COc1cc[c]cc1	380.2
C-H	C#CCC=C=CCc1ccc(O[CH2])cc1 + hydrogen atom ([H])	409.1
C-O	C#CCC=C=CCc1cc[c]cc1 + methoxy radical (C[O])	425.6
C-C	[C]#C + [CH2]C=C=CCc1ccc(OC)cc1	465.8
C-H	C#CCC=C=CCc1[c]cc(OC)cc1 + hydrogen atom ([H])	470.0
C-H	C#CCC=C=CCc1c[c]c(OC)cc1 + hydrogen atom ([H])	470.6
C-H	[C]#CCC=C=CCc1ccc(OC)cc1 + hydrogen atom ([H])	557.8